Effects of one substituent (computed, gas phase, 298.15 K, ±2 kJ/mol)

**Bond dissociation enthalpy**

{"substituent": "methoxy", "molecule": "COc1ccc(C2CC2)[nH]1", "product": "COC1=CC=C(C2CC2)[N]1 + [H]", "bond_dissociation_enthalpy_kj_per_mol": 316}
{"substituent": "acetamido", "molecule": "CC(=O)Nc1ccc(C2CC2)[nH]1", "product": "CC(=O)NC1=CC=C(C2CC2)[N]1 + [H]", "bond_dissociation_enthalpy_kj_per_mol": 335}
{"substituent": "mercapto", "molecule": "Sc1ccc(C2CC2)[nH]1", "product": "SC1=CC=C(C2CC2)[N]1 + [H]", "bond_dissociation_enthalpy_kj_per_mol": 344}
{"substituent": "chloro", "molecule": "Clc1ccc(C2CC2)[nH]1", "product": "ClC1=CC=C(C2CC2)[N]1 + [H]", "bond_dissociation_enthalpy_kj_per_mol": 348}
{"substituent": "cyclopropyl", "molecule": "c1cc(C2CC2)[nH]c1C1CC1", "product": "C1=C(C2CC2)[N]C(C2CC2)=C1 + [H]", "bond_dissociation_enthalpy_kj_per_mol": 349}
{"substituent": "acetoxy", "molecule": "CC(=O)Oc1ccc(C2CC2)[nH]1", "product": "CC(=O)OC1=CC=C(C2CC2)[N]1 + [H]", "bond_dissociation_enthalpy_kj_per_mol": 350}
{"substituent": "bromo", "molecule": "Brc1ccc(C2CC2)[nH]1", "product": "BrC1=CC=C(C2CC2)[N]1 + [H]", "bond_dissociation_enthalpy_kj_per_mol": 351}
{"substituent": "ethyl", "molecule": "CCc1ccc(C2CC2)[nH]1", "product": "CCC1=CC=C(C2CC2)[N]1 + [H]", "bond_dissociation_enthalpy_kj_per_mol": 357}
{"substituent": "benzyl", "molecule": "c1ccc(Cc2ccc(C3CC3)[nH]2)cc1", "product": "C1=C(Cc2ccccc2)[N]C(C2CC2)=C1 + [H]", "bond_dissociation_enthalpy_kj_per_mol": 365}
{"substituent": "H", "molecule": "c1c[nH]c(C2CC2)c1", "product": "C1=C[N]C(C2CC2)=C1 + [H]", "bond_dissociation_enthalpy_kj_per_mol": 369}
{"substituent": "nitro", "molecule": "O=[N+]([O-])c1ccc(C2CC2)[nH]1", "product": "O=[N+]([O-])C1=CC=C(C2CC2)[N]1 + [H]", "bond_dissociation_enthalpy_kj_per_mol": 384}
{"substituent": "carboxy", "molecule": "O=C(O)c1ccc(C2CC2)[nH]1", "product": "O=C(O)C1=CC=C(C2CC2)[N]1 + [H]", "bond_dissociation_enthalpy_kj_per_mol": 392}

{"substituent": "dimethylamino", "molecule": "COC(=O)c1cccnc1N(C)C", "product": "COC(=O)c1cc[c]nc1N(C)C + [H]", "bond_dissociation_enthalpy_kj_per_mol": 445}
{"substituent": "tert-butyl", "molecule": "COC(=O)c1cccnc1C(C)(C)C", "product": "COC(=O)c1cc[c]nc1C(C)(C)C + [H]", "bond_dissociation_enthalpy_kj_per_mol": 446}
{"substituent": "amino", "molecule": "COC(=O)c1cccnc1N", "product": "COC(=O)c1cc[c]nc1N + [H]", "bond_dissociation_enthalpy_kj_per_mol": 447}
{"substituent": "methyl", "molecule": "COC(=O)c1cccnc1C", "product": "COC(=O)c1cc[c]nc1C + [H]", "bond_dissociation_enthalpy_kj_per_mol": 448}
{"substituent": "H", "molecule": "3-methoxycarbonylpyridine (COC(=O)c1cccnc1)", "product": "COC(=O)c1cc[c]nc1 + [H]", "bond_dissociation_enthalpy_kj_per_mol": 450}
{"substituent": "methylperoxy", "molecule": "COOc1ncccc1C(=O)OC", "product": "COOc1n[c]ccc1C(=O)OC + [H]", "bond_dissociation_enthalpy_kj_per_mol": 451}
{"substituent": "methoxycarbonyl", "molecule": "COC(=O)c1cccnc1C(=O)OC", "product": "COC(=O)c1cc[c]nc1C(=O)OC + [H]", "bond_dissociation_enthalpy_kj_per_mol": 452}
{"substituent": "azido", "molecule": "COC(=O)c1cccnc1N=[N+]=[N-]", "product": "COC(=O)c1cc[c]nc1N=[N+]=[N-] + [H]", "bond_dissociation_enthalpy_kj_per_mol": 453}
{"substituent": "peroxycarboxy", "molecule": "COC(=O)c1cccnc1C(=O)OO", "product": "COC(=O)c1cc[c]nc1C(=O)OO + [H]", "bond_dissociation_enthalpy_kj_per_mol": 454}
{"substituent": "methylsulfonyl", "molecule": "COC(=O)c1cccnc1S(C)(=O)=O", "product": "COC(=O)c1cc[c]nc1S(C)(=O)=O + [H]", "bond_dissociation_enthalpy_kj_per_mol": 455}
{"substituent": "carboxy", "molecule": "COC(=O)c1cccnc1C(=O)O", "product": "COC(=O)c1cc[c]nc1C(=O)O + [H]", "bond_dissociation_enthalpy_kj_per_mol": 458}
{"substituent": "nitro", "molecule": "COC(=O)c1cccnc1[N+](=O)[O-]", "product": "COC(=O)c1cc[c]nc1[N+](=O)[O-] + [H]", "bond_dissociation_enthalpy_kj_per_mol": 458}

**Deprotonation enthalpy**

{"substituent": "nitro", "molecule": "N=CC[N+](=O)[O-]", "product": "N=C[CH-][N+](=O)[O-]", "deprotonation_enthalpy_kj_per_mol": 1397}
{"substituent": "formyl", "molecule": "N=CCC=O", "product": "N=C[CH-]C=O", "deprotonation_enthalpy_kj_per_mol": 1422}
{"substituent": "carboxy", "molecule": "N=CCC(=O)O", "product": "N=C[CH-]C(=O)O", "deprotonation_enthalpy_kj_per_mol": 1425}
{"substituent": "cyano", "molecule": "N#CCC=N", "product": "N#C[CH-]C=N", "deprotonation_enthalpy_kj_per_mol": 1440}
{"substituent": "methylsulfonyl", "molecule": "CS(=O)(=O)CC=N", "product": "CS(=O)(=O)[CH-]C=N", "deprotonation_enthalpy_kj_per_mol": 1441}
{"substituent": "acetyl", "molecule": "CC(=O)CC=N", "product": "CC(=O)[CH-]C=N", "deprotonation_enthalpy_kj_per_mol": 1444}
{"substituent": "methoxycarbonyl", "molecule": "COC(=O)CC=N", "product": "COC(=O)[CH-]C=N", "deprotonation_enthalpy_kj_per_mol": 1453}
{"substituent": "carbamoyl", "molecule": "N=CCC(N)=O", "product": "N=C[CH-]C(N)=O", "deprotonation_enthalpy_kj_per_mol": 1462}
{"substituent": "methylsulfinyl", "molecule": "CS(=O)CC=N", "product": "CS(=O)[CH-]C=N", "deprotonation_enthalpy_kj_per_mol": 1474}